Computed reaction enthalpies from bond strengths (isolated molecules, 298.15 K, bond dissociation enthalpies in kJ/mol, from a machine-learned potential, ±2 kJ/mol)

CC(=O)Oc1ccc(C)nn1 + chloromethane, CCl -> CCc1ccc(OC(C)=O)nn1 + hydrogen chloride, Cl
Broken: C-H in CC(=O)Oc1ccc(C)nn1 385.1, C-Cl in chloromethane, CCl 349.7
Formed: C-C in CCc1ccc(OC(C)=O)nn1 334.3, H-Cl in hydrogen chloride, Cl 431.1
ΔH = 734.8 - 765.4 = -30.6 kJ/mol

CC(=O)Oc1ccc(CN)nn1 + ammonia, N -> CC(=O)Oc1ccc(N)nn1 + methylamine, CN
Broken: C-C in CC(=O)Oc1ccc(CN)nn1 397.3, N-H in ammonia, N 448.6
Formed: C-N in CC(=O)Oc1ccc(N)nn1 445.3, C-H in methylamine, CN 387.8
ΔH = 845.9 - 833.1 = 12.8 kJ/mol

CC(=O)Oc1ccc(Cl)nn1 + hydrogen, [H][H] -> acetic acid, CC(=O)O + Clc1cccnn1
Broken: O-C in CC(=O)Oc1ccc(Cl)nn1 414.0, H-H in hydrogen, [H][H] 435.4
Formed: O-H in acetic acid, CC(=O)O 457.3, C-H in Clc1cccnn1 459.0
ΔH = 849.4 - 916.3 = -66.9 kJ/mol

CC(=O)Oc1ccc(N(C)C)nn1 + hydrogen sulfide, S -> CC(=O)S + CN(C)c1ccc(O)nn1
Broken: C-O in CC(=O)Oc1ccc(N(C)C)nn1 308.8, S-H in hydrogen sulfide, S 380.5
Formed: C-S in CC(=O)S 310.1, O-H in CN(C)c1ccc(O)nn1 373.8
ΔH = 689.3 - 683.9 = 5.4 kJ/mol